## Effects of one substituent, calculated (gas phase, 298.15 K, machine-learned potential, ±2 kJ/mol)

### Bond dissociation enthalpy

substituent: molecule; product; bond dissociation enthalpy (kJ/mol)
dimethylamino: CN(C)COC(=O)C(O)Cl; CN(C)COC(=O)C([O])Cl + [H]; 461
acetoxy: CC(=O)OCOC(=O)C(O)Cl; CC(=O)OCOC(=O)C([O])Cl + [H]; 468
methoxy: COCOC(=O)C(O)Cl; COCOC(=O)C([O])Cl + [H]; 466
cyclopropyl: O=C(OCC1CC1)C(O)Cl; [O]C(Cl)C(=O)OCC1CC1 + [H]; 463
H: COC(=O)C(O)Cl; COC(=O)C([O])Cl + [H]; 464
acetyl: CC(=O)COC(=O)C(O)Cl; CC(=O)COC(=O)C([O])Cl + [H]; 465
bromo: O=C(OCBr)C(O)Cl; [O]C(Cl)C(=O)OCBr + [H]; 469
methyl: CCOC(=O)C(O)Cl; CCOC(=O)C([O])Cl + [H]; 463
trifluoromethyl: O=C(OCC(F)(F)F)C(O)Cl; [O]C(Cl)C(=O)OCC(F)(F)F + [H]; 466
nitro: O=C(OC[N+](=O)[O-])C(O)Cl; [O]C(Cl)C(=O)OC[N+](=O)[O-] + [H]; 469
chloro: O=C(OCCl)C(O)Cl; [O]C(Cl)C(=O)OCCl + [H]; 469
methylsulfonyl: CS(=O)(=O)COC(=O)C(O)Cl; CS(=O)(=O)COC(=O)C([O])Cl + [H]; 469

aminomethyl: CS(=O)(=O)c1ccnc(CN)c1; CS(=O)(=O)c1c[c]nc(CN)c1 + [H]; 450
methoxycarbonyl: COC(=O)c1cc(S(C)(=O)=O)ccn1; COC(=O)c1cc(S(C)(=O)=O)c[c]n1 + [H]; 452
bromo: CS(=O)(=O)c1ccnc(Br)c1; CS(=O)(=O)c1c[c]nc(Br)c1 + [H]; 456
fluoro: CS(=O)(=O)c1ccnc(F)c1; CS(=O)(=O)c1c[c]nc(F)c1 + [H]; 457
mercapto: CS(=O)(=O)c1ccnc(S)c1; CS(=O)(=O)c1c[c]nc(S)c1 + [H]; 454
ethynyl: C#Cc1cc(S(C)(=O)=O)ccn1; C#Cc1cc(S(C)(=O)=O)c[c]n1 + [H]; 452
tert-butyl: CC(C)(C)c1cc(S(C)(=O)=O)ccn1; CC(C)(C)c1cc(S(C)(=O)=O)c[c]n1 + [H]; 448
isopropyl: CC(C)c1cc(S(C)(=O)=O)ccn1; CC(C)c1cc(S(C)(=O)=O)c[c]n1 + [H]; 449
acetyl: CC(=O)c1cc(S(C)(=O)=O)ccn1; CC(=O)c1cc(S(C)(=O)=O)c[c]n1 + [H]; 453
cyano: CS(=O)(=O)c1ccnc(C#N)c1; CS(=O)(=O)c1c[c]nc(C#N)c1 + [H]; 455
hydroxymethyl: CS(=O)(=O)c1ccnc(CO)c1; CS(=O)(=O)c1c[c]nc(CO)c1 + [H]; 456
acetoxy: CC(=O)Oc1cc(S(C)(=O)=O)ccn1; CC(=O)Oc1cc(S(C)(=O)=O)c[c]n1 + [H]; 455

### Deprotonation enthalpy

substituent: molecule; product; deprotonation enthalpy (kJ/mol)
isopropyl: CC(C)CNCC(F)(F)F; CC(C)C[N-]CC(F)(F)F; 1573
ethynyl: C#CCNCC(F)(F)F; C#CC[N-]CC(F)(F)F; 1561
trifluoromethyl: FC(F)(F)CNCC(F)(F)F; FC(F)(F)C[N-]CC(F)(F)F; 1533
acetamido: CC(=O)NCNCC(F)(F)F; CC(=O)NC[N-]CC(F)(F)F; 1538
acetyl: CC(=O)CNCC(F)(F)F; CC(=O)C[N-]CC(F)(F)F; 1543
ethyl: CCCNCC(F)(F)F; CCC[N-]CC(F)(F)F; 1577
hydroxymethyl: OCCNCC(F)(F)F; OCC[N-]CC(F)(F)F; 1538
methylsulfonyl: CS(=O)(=O)CNCC(F)(F)F; CS(=O)(=O)C[N-]CC(F)(F)F; 1481
methoxy: COCNCC(F)(F)F; COC[N-]CC(F)(F)F; 1547
tert-butyl: CC(C)(C)CNCC(F)(F)F; CC(C)(C)C[N-]CC(F)(F)F; 1568
cyclopropyl: FC(F)(F)CNCC1CC1; FC(F)(F)C[N-]CC1CC1; 1574
dimethylamino: CN(C)CNCC(F)(F)F; CN(C)C[N-]CC(F)(F)F; 1563